**Conformers (calculated, isolated molecules, atoms numbered as in the SMILES, hydrogens last, from a machine-learned potential, ±0.1 kcal/mol)**

CNc1cccc(C(=O)Nc2c[nH]cn2)c1

conformer,shape,relative energy (kcal/mol)
1,C1-N2-C3-C4 -165°; C6-C7-C8-O9 -158°; C7-C8-N10-C11 179°; C8-N10-C11-C12 3°,0.00
2,C1-N2-C3-C4 -17°; C6-C7-C8-O9 -159°; C7-C8-N10-C11 -180°; C8-N10-C11-C12 2°,0.12
3,C1-N2-C3-C4 -165°; C6-C7-C8-O9 25°; C7-C8-N10-C11 180°; C8-N10-C11-C12 2°,0.54
4,C1-N2-C3-C4 -164°; C6-C7-C8-O9 -23°; C7-C8-N10-C11 -179°; C8-N10-C11-C12 -2°,0.58
5,C1-N2-C3-C4 18°; C6-C7-C8-O9 -26°; C7-C8-N10-C11 -179°; C8-N10-C11-C12 -2°,0.70

Cc1cc2sccc2cc1P(C)C

conformer,shape,relative energy (kcal/mol)
1,C9-C10-P11-C12 99°,0.00
2,C9-C10-P11-C12 -114°,2.89

Cc1nncnc1CN/C(=N/c1ccncn1)S(N)(=O)=O

conformer,shape,relative energy (kcal/mol)
1,N6-C7-C8-N9 3°; C7-C8-N9-C10 -173°; C8-N9-C10-N11 -2°; C10-N11-C12-C13 -136°; N9-C10-S18-N19 105°; hydrogen bond N9-H···O21 2.20 Å; hydrogen bond N19-H···N17 2.02 Å,0.00
2,N6-C7-C8-N9 21°; C7-C8-N9-C10 67°; C8-N9-C10-N11 9°; C10-N11-C12-C13 133°; N9-C10-S18-N19 -102°; hydrogen bond N9-H···O20 2.17 Å; hydrogen bond N19-H···N17 2.05 Å,1.11
3,N6-C7-C8-N9 -54°; C7-C8-N9-C10 -65°; C8-N9-C10-N11 -4°; C10-N11-C12-C13 -139°; N9-C10-S18-N19 101°; hydrogen bond N9-H···O21 2.20 Å; hydrogen bond N19-H···N17 2.13 Å,2.58
4,N6-C7-C8-N9 133°; C7-C8-N9-C10 -65°; C8-N9-C10-N11 3°; C10-N11-C12-C13 139°; N9-C10-S18-N19 -107°; hydrogen bond N9-H···O21 2.14 Å; hydrogen bond N19-H···N17 1.99 Å,2.94
5,N6-C7-C8-N9 -116°; C7-C8-N9-C10 -123°; C8-N9-C10-N11 -3°; C10-N11-C12-C13 137°; N9-C10-S18-N19 -99°; hydrogen bond N9-H···O20 2.15 Å; hydrogen bond N19-H···N17 2.11 Å,3.16

CCNS(=O)(=O)C[N+](=O)[O-]

conformer,shape,relative energy (kcal/mol)
1,C1-C2-N3-S4 -165°; C2-N3-S4-O5 -177°; N3-S4-C7-N8 -66°; S4-C7-N8-O9 -115°,0.00
2,C1-C2-N3-S4 -77°; C2-N3-S4-O5 -165°; N3-S4-C7-N8 67°; S4-C7-N8-O9 -59°,1.17
3,C1-C2-N3-S4 92°; C2-N3-S4-O5 -13°; N3-S4-C7-N8 -71°; S4-C7-N8-O9 -110°,1.42
4,C1-C2-N3-S4 80°; C2-N3-S4-O5 136°; N3-S4-C7-N8 57°; S4-C7-N8-O9 -99°,2.56

C=C(CO)c1ccnc2c(CCc3cc[nH]c3)cccc12

conformer,shape,relative energy (kcal/mol)
1,C1-C2-C3-O4 -7°; C2-C3-O4-H26 -63°; C1-C2-C5-C6 -78°; C9-C10-C11-C12 -78°; C10-C11-C12-C13 -60°,0.00
2,C1-C2-C3-O4 1°; C2-C3-O4-H26 66°; C1-C2-C5-C6 -80°; C9-C10-C11-C12 -79°; C10-C11-C12-C13 -61°,0.02
3,C1-C2-C3-O4 -113°; C2-C3-O4-H26 58°; C1-C2-C5-C6 71°; C9-C10-C11-C12 -80°; C10-C11-C12-C13 -61°,0.61
4,C1-C2-C3-O4 -119°; C2-C3-O4-H26 56°; C1-C2-C5-C6 -120°; C9-C10-C11-C12 -79°; C10-C11-C12-C13 -61°,0.63
5,C1-C2-C3-O4 -8°; C2-C3-O4-H26 174°; C1-C2-C5-C6 -77°; C9-C10-C11-C12 -77°; C10-C11-C12-C13 -179°,1.27

COC(=O)C=C=CCc1ccc(Cl)cc1

conformer,shape,relative energy (kcal/mol)
1,C1-O2-C3-O4 0°; O2-C3-C5-C6 173°; C6-C7-C8-C9 -110°; C7-C8-C9-C10 52°,0.00
2,C1-O2-C3-O4 0°; O2-C3-C5-C6 -179°; C6-C7-C8-C9 5°; C7-C8-C9-C10 66°,0.13
3,C1-O2-C3-O4 -1°; O2-C3-C5-C6 -179°; C6-C7-C8-C9 -5°; C7-C8-C9-C10 -70°,0.20
4,C1-O2-C3-O4 1°; O2-C3-C5-C6 4°; C6-C7-C8-C9 112°; C7-C8-C9-C10 -51°,0.33
5,C1-O2-C3-O4 0°; O2-C3-C5-C6 -178°; C6-C7-C8-C9 -120°; C7-C8-C9-C10 -100°,1.51